# Geometry and vibrations, computed (gas phase, Å, at the energy minimum)

## CS[C@]1(O)C[C@H]2C[C@@H](C(F)(F)F)CS[C@@H]2O1, C9H13F3O2S2

29
CS[C@]1(O)C[C@H]2C[C@@H](C(F)(F)F)CS[C@@H]2O1
H 0.150 0.600 -1.843
H 1.267 3.647 3.757
H 0.700 -0.487 0.933
C 0.809 0.347 -1.002
F -1.919 -3.898 -0.001
C 0.670 3.367 2.893
H -1.673 -0.844 -0.955
S 1.970 -0.909 -1.566
F -2.036 -3.189 -2.033
O 0.164 3.361 -0.104
C 0.642 2.159 0.399
H -1.586 -1.498 0.677
C -0.549 1.227 0.654
C -0.007 -0.114 0.187
H 0.328 4.265 2.385
H -0.184 2.784 3.231
H -1.379 1.557 0.027
C -0.986 -1.207 -0.185
H 0.419 -2.821 0.075
C -1.183 -3.540 -1.061
H 1.156 -2.994 -2.291
H 0.037 -1.711 -2.744
C -0.221 -2.425 -0.717
F -0.541 -4.638 -1.480
S 1.749 2.397 1.825
O 1.483 1.504 -0.549
H 0.930 3.920 -0.275
H -0.864 1.239 1.694
C 0.653 -2.099 -1.931

Harmonic vibrations (cm^-1): 30, 56, 65, 82, 111, 142, 148, 176, 209, 216, 247, 274, 298, 319, 337, 367, 397, 400, 420, 448, 482, 534, 560, 581, 584, 629, 695, 723, 744, 777, 813, 847, 875, 900, 913, 954, 978, 982, 1007, 1040, 1076, 1095, 1104, 1114, 1133, 1140, 1167, 1182, 1213, 1219, 1266, 1277, 1286, 1298, 1314, 1324, 1340, 1359, 1369, 1380, 1388, 1407, 1422, 1475, 1475, 1488, 1494, 1504, 2981, 3035, 3046, 3052, 3052, 3064, 3068, 3102, 3127, 3135, 3139, 3156, 3792
Zero-point energy: 139.3 kcal/mol
Entropy at 298.15 K (vibrations below 60 cm^-1 counted as 60): 530.6 J/(mol K)
Rotational constants (GHz): 0.940, 0.204, 0.188

## CS[C@]1(O)C[C@@H]2C[C@H](C(F)(F)F)CS[C@H]2O1, C9H13F3O2S2

29
CS[C@]1(O)C[C@@H]2C[C@H](C(F)(F)F)CS[C@H]2O1
F 2.737 3.179 -1.172
F 2.215 4.130 0.687
C 1.081 0.901 -0.705
C 0.968 2.224 0.063
S -1.199 1.355 1.608
O -2.749 -1.171 -1.594
H 1.426 1.095 -1.721
H -1.142 -3.189 1.665
H 0.427 3.008 2.009
C 0.473 2.047 1.502
H 0.195 -3.506 0.523
H 1.158 1.405 2.059
H -3.585 -1.360 -1.156
H 0.063 -0.620 1.240
C -0.739 -0.120 0.680
C -0.402 -1.167 -1.356
H 1.824 0.260 -0.223
S -1.952 -3.422 -0.586
H 0.405 -1.826 -1.033
H -0.456 -1.171 -2.441
H -1.013 0.870 -1.169
H 0.275 2.884 -0.463
F 3.249 2.240 0.698
C -0.267 0.210 -0.721
C -0.834 -3.747 0.786
C 2.297 2.944 0.069
O -1.826 -1.013 0.524
H -0.897 -4.813 0.988
C -1.732 -1.627 -0.761

Harmonic vibrations (cm^-1): 37, 53, 67, 97, 119, 137, 165, 174, 190, 214, 251, 285, 313, 322, 330, 353, 382, 398, 427, 455, 469, 507, 537, 566, 579, 613, 695, 743, 776, 788, 810, 846, 873, 901, 921, 957, 979, 991, 1002, 1014, 1056, 1090, 1098, 1106, 1132, 1149, 1163, 1183, 1218, 1230, 1265, 1274, 1280, 1298, 1313, 1323, 1349, 1353, 1369, 1378, 1392, 1407, 1422, 1472, 1475, 1487, 1494, 1504, 2968, 3035, 3048, 3050, 3054, 3067, 3068, 3103, 3127, 3136, 3147, 3159, 3800
Zero-point energy: 139.2 kcal/mol
Entropy at 298.15 K (vibrations below 60 cm^-1 counted as 60): 529.0 J/(mol K)
Rotational constants (GHz): 0.950, 0.204, 0.194

## CS[C@]1(O)CCCC[C@@H]1C#C[C@]12CSCC[C@H]1O[C@H](N)C2, C16H25NO2S2

46
CS[C@]1(O)CCCC[C@@H]1C#C[C@]12CSCC[C@H]1O[C@H](N)C2
C 2.713 1.626 3.479
H 1.892 -2.423 -1.695
H 3.102 0.607 3.416
H -1.371 -4.216 -1.039
H 3.155 0.653 0.782
C 0.821 -2.628 -1.682
H -0.749 1.063 -3.466
C 1.169 1.484 0.849
C -0.979 2.466 1.388
H -2.951 -2.355 -0.631
C 2.694 1.643 0.789
H 0.779 1.140 4.307
H 2.974 2.141 -0.139
C -1.107 -3.454 -0.304
C 0.398 -3.215 -0.341
H -1.886 1.642 -0.220
H 3.083 2.068 4.402
C 0.068 -1.319 -1.985
C -1.710 0.602 -3.684
O -1.673 -2.490 -3.019
H -1.236 3.223 2.130
C -1.450 -1.580 -1.954
H 0.883 3.587 1.224
H 0.934 -4.147 -0.161
S 3.410 2.606 2.133
H -2.918 2.157 0.937
H -1.600 -0.175 -4.436
H 0.754 -0.117 2.273
H -1.686 -1.425 0.167
N -2.056 2.378 0.459
H -2.626 -2.577 -3.119
C 1.194 1.646 3.433
C 0.453 -0.274 -1.036
O -0.773 1.214 2.097
H -1.409 -3.829 0.675
C 0.617 0.964 2.195
H 0.213 3.067 -0.330
H 0.604 -3.336 -2.482
C 0.778 0.531 -0.196
H -2.394 1.362 -4.052
H 0.853 2.682 3.468
C -1.874 -2.170 -0.609
S -2.454 -0.079 -2.191
C 0.363 2.782 0.708
H 0.321 -0.999 -2.997
H 0.677 -2.523 0.459

Harmonic vibrations (cm^-1): 13, 27, 49, 67, 80, 95, 110, 130, 146, 166, 181, 195, 226, 237, 262, 275, 291, 300, 305, 322, 324, 352, 373, 378, 395, 410, 441, 458, 464, 485, 503, 520, 533, 565, 607, 631, 692, 714, 719, 742, 748, 784, 815, 816, 838, 848, 855, 887, 892, 906, 923, 931, 952, 971, 977, 987, 1006, 1010, 1030, 1039, 1052, 1070, 1075, 1092, 1111, 1116, 1136, 1149, 1151, 1173, 1176, 1180, 1214, 1219, 1238, 1271, 1272, 1292, 1295, 1300, 1316, 1318, 1324, 1329, 1342, 1350, 1354, 1363, 1372, 1375, 1385, 1398, 1398, 1400, 1457, 1465, 1474, 1478, 1484, 1485, 1487, 1493, 1496, 1504, 1505, 1678, 2300, 3030, 3031, 3035, 3042, 3044, 3045, 3047, 3051, 3052, 3056, 3064, 3077, 3078, 3082, 3093, 3094, 3106, 3106, 3111, 3138, 3140, 3150, 3478, 3581, 3810
Zero-point energy: 248.0 kcal/mol
Entropy at 298.15 K (vibrations below 60 cm^-1 counted as 60): 625.5 J/(mol K)
Rotational constants (GHz): 0.454, 0.163, 0.147